Electron affinities of radicals (calculated, isolated molecules, 298.15 K, ±3 kJ/mol):

radical: anion, electron affinity (kJ/mol)
[CH2]S(=O)(=O)C=C=CCc1ccc(N)cc1: [CH2-]S(=O)(=O)C=C=CCc1ccc(N)cc1, 225.2
CS(=O)(=O)C=C=CCc1ccc([NH])cc1: CS(=O)(=O)C=C=CCc1ccc([NH-])cc1, 201.7
[CH2]S(=O)C=C=CCO: [CH2-]S(=O)C=C=CCO, 217.3
CS(=O)C=C=CC[O]: CS(=O)C=C=CC[O-], 261.6
[CH2]S(=O)CC=C=Cc1ccc([N+](=O)[O-])cc1: [CH2-]S(=O)CC=C=Cc1ccc([N+](=O)[O-])cc1, 220.1
CS(=O)[CH]C=C=Cc1ccc([N+](=O)[O-])cc1: CS(=O)[CH-]C=C=Cc1ccc([N+](=O)[O-])cc1, 222.0
CSC=C=CC[NH]: CSC=C=CC[NH-], 120.3